# Conformers, computed (isolated molecules, atoms numbered as in the SMILES, hydrogens last, ±0.4 kJ/mol)

## CO[C@@]12CN[C@@H]3CCO[C@]31C[C@@](C)(OCc1ocnc1P(C)C)O2

conformer: shape, energy above the lowest (kJ/mol)
1: C1-O2-C3-C4 175°; C11-C12-O14-C15 178°; C12-O14-C15-C16 -170°; O14-C15-C16-O17 72°; N19-C20-P21-C22 47°, 0.0
2: C1-O2-C3-C4 176°; C11-C12-O14-C15 -72°; C12-O14-C15-C16 163°; O14-C15-C16-O17 78°; N19-C20-P21-C22 43°, 1.5
3: C1-O2-C3-C4 175°; C11-C12-O14-C15 175°; C12-O14-C15-C16 101°; O14-C15-C16-O17 59°; N19-C20-P21-C22 51°, 1.7
4: C1-O2-C3-C4 60°; C11-C12-O14-C15 152°; C12-O14-C15-C16 69°; O14-C15-C16-O17 58°; N19-C20-P21-C22 40°, 13.3
5: C1-O2-C3-C4 173°; C11-C12-O14-C15 -167°; C12-O14-C15-C16 -72°; O14-C15-C16-O17 96°; N19-C20-P21-C22 168°, 18.2

## CC(C)c1cccc(C=O)c1

1: C1-C2-C4-C5 118°; C7-C8-C9-O10 -180°, 0.0
2: C1-C2-C4-C5 62°; C7-C8-C9-O10 -180°, 0.1